**Isomers of C4H6FNO4, calculated (isolated molecules, 298.15 K, machine-learned potential, ±1.9 kJ/mol)**

| isomer | relative enthalpy (kJ/mol) |
| --- | --- |
| N[C@@H](F)C(=O)OCC(=O)O | 0 |
| CC(=O)ON(CF)C(=O)O | 124 |